**Computed conformers of CN(C)COC(=O)[C@@H](N)O (gas phase, atoms numbered as in the SMILES, hydrogens last, machine-learned potential, ±0.1 kcal/mol)**

{"conformer": "1", "shape": "C1-N2-C4-O5 -67°; N2-C4-O5-C6 101°; C4-O5-C6-O7 7°; O5-C6-C8-N9 90°; C6-C8-N9-H20 -178°; hydrogen bond O10-H···O7 2.21 Å", "delta_e_kcal_per_mol": 0.00}
{"conformer": "2", "shape": "C1-N2-C4-O5 -65°; N2-C4-O5-C6 174°; C4-O5-C6-O7 3°; O5-C6-C8-N9 85°; C6-C8-N9-H20 65°; hydrogen bond O10-H···O7 2.16 Å", "delta_e_kcal_per_mol": 0.63}